Calculated tautomers (isolated molecules, 298.15 K, from a machine-learned potential, ±3 kJ/mol)

| tautomer A | tautomer B | ΔH (A to B) (kJ/mol) | ΔG (A to B) (kJ/mol) |
| --- | --- | --- | --- |
| N=C(O)C1C=CC=C2C=C(CN)N=C21 | NCc1cc2cccc(C(N)=O)c2[nH]1 | -206 | -206 |
| NCC1=CC2=CC=CC(C(N)=O)C2=N1 | NCc1cc2cccc(C(N)=O)c2[nH]1 | -154 | -152 |
| N=C(O)c1cccc2cc(CN)[nH]c12 | NCc1cc2cccc(C(N)=O)c2[nH]1 | -56 | -57 |